Conformers of NC/C=C/C=C\C=C\C1CC1, calculated (gas phase, atoms numbered as in the SMILES, hydrogens last, from a machine-learned potential, ±0.004 eV):

conformer: shape, relative energy (eV)
1: H12-N1-C2-C3 177°; N1-C2-C3-C4 125°; C3-C4-C5-C6 -179°; C5-C6-C7-C8 180°; C7-C8-C9-C10 -90°, 0.000
2: H12-N1-C2-C3 -59°; N1-C2-C3-C4 0°; C3-C4-C5-C6 -180°; C5-C6-C7-C8 -180°; C7-C8-C9-C10 91°, 0.001
3: H12-N1-C2-C3 68°; N1-C2-C3-C4 8°; C3-C4-C5-C6 -179°; C5-C6-C7-C8 -180°; C7-C8-C9-C10 -18°, 0.008
4: H12-N1-C2-C3 -174°; N1-C2-C3-C4 -118°; C3-C4-C5-C6 -179°; C5-C6-C7-C8 180°; C7-C8-C9-C10 -91°, 0.071
5: H12-N1-C2-C3 68°; N1-C2-C3-C4 -121°; C3-C4-C5-C6 -42°; C5-C6-C7-C8 175°; C7-C8-C9-C10 35°, 0.138